Bonds broken and formed, calculated (gas phase, 298.15 K, bond dissociation enthalpies in kJ/mol, from a machine-learned potential, ±3 kJ/mol)

CC(=O)NCN(C)C(=O)Cc1ccccc1 + hydrogen bromide, Br -> CC(=O)NCBr + CNC(=O)Cc1ccccc1: ΔH 11.6 kJ/mol
  broken: C-N in CC(=O)NCN(C)C(=O)Cc1ccccc1 367.7, Br-H in hydrogen bromide, Br 364.7
  formed: C-Br in CC(=O)NCBr 269.9, N-H in CNC(=O)Cc1ccccc1 450.9

CC(=O)OCC(=O)N(C)CBr + chlorine, ClCl -> hydrogen chloride, Cl + CC(=O)OC(Cl)C(=O)N(C)CBr: ΔH -109.7 kJ/mol
  broken: H-C in CC(=O)OCC(=O)N(C)CBr 392.0, Cl-Cl in chlorine, ClCl 242.0
  formed: H-Cl in hydrogen chloride, Cl 431.1, C-Cl in CC(=O)OC(Cl)C(=O)N(C)CBr 312.6